Reaction energies (computed, isolated molecules, 298.15 K, ±0.03 eV)

reaction: type | ΔH (eV) | ΔG (eV)
propane (CCC) + COc1cccc([N+](=O)[O-])c1 -> CCCOc1cccc([N+](=O)[O-])c1 + methane (C): reverse of the exchange of groups with methane | -0.261 | -0.192
CCCOc1cccc(N)c1 + 2 water (O) -> CCCOc1cccc([N+](=O)[O-])c1 + 3 hydrogen ([H][H]): reverse of the reduction of the nitro group with hydrogen | 4.722 | 4.587
CCCOc1cccc([N+](=O)[O-])c1[N+](=O)[O-] + water (O) -> CCCOc1cccc([N+](=O)[O-])c1 + nitric acid (O[N+](=O)[O-]): reverse of the nitration of the aromatic ring with nitric acid | 0.743 | 0.669
CCCOc1cc(Cl)cc([N+](=O)[O-])c1 + hydrogen chloride (Cl) -> CCCOc1cccc([N+](=O)[O-])c1 + chlorine (ClCl): reverse of the chlorination of the aromatic ring | 1.212 | 1.188
CCCOc1cc([N+](=O)[O-])ccc1[N+](=O)[O-] + water (O) -> CCCOc1cccc([N+](=O)[O-])c1 + nitric acid (O[N+](=O)[O-]): reverse of the nitration of the aromatic ring with nitric acid | 1.006 | 0.949
CCCOc1cc([N+](=O)[O-])ccc1Cl + hydrogen chloride (Cl) -> CCCOc1cccc([N+](=O)[O-])c1 + chlorine (ClCl): reverse of the chlorination of the aromatic ring | 1.186 | 1.162
CCC(Cl)Oc1cccc([N+](=O)[O-])c1 + hydrogen chloride (Cl) -> CCCOc1cccc([N+](=O)[O-])c1 + chlorine (ClCl): reverse of the chlorination of a saturated carbon | 1.380 | 1.338
O=[N+]([O-])c1cccc(OCCCCl)c1 + hydrogen chloride (Cl) -> CCCOc1cccc([N+](=O)[O-])c1 + chlorine (ClCl): reverse of the chlorination of a saturated carbon | 1.243 | 1.193
CN(C)c1cnc(Br)nc1[N+](=O)[O-] + water (O) -> CN(C)c1cnc(Br)nc1 + nitric acid (O[N+](=O)[O-]): reverse of the nitration of the aromatic ring with nitric acid | 0.958 | 0.898
CN(CCl)c1cnc(Br)nc1 + hydrogen chloride (Cl) -> CN(C)c1cnc(Br)nc1 + chlorine (ClCl): reverse of the chlorination of a saturated carbon | 1.384 | 1.348
CN(C)c1cnc(Br)nc1Cl + hydrogen chloride (Cl) -> CN(C)c1cnc(Br)nc1 + chlorine (ClCl): reverse of the chlorination of the aromatic ring | 1.232 | 1.182
CN(C)c1cnc(Cl)nc1 + hydrogen bromide (Br) -> CN(C)c1cnc(Br)nc1 + hydrogen chloride (Cl): reverse of the exchange of bromine for chlorine | -0.013 | -0.014
CCCC(Cl)CC[N+](=O)[O-] -> CCCC=CC[N+](=O)[O-] + hydrogen chloride (Cl): reverse of the addition of hydrogen chloride to the C=C bond | 0.731 | 0.246
CCCC=CCN + 2 water (O) -> CCCC=CC[N+](=O)[O-] + 3 hydrogen ([H][H]): reverse of the reduction of the nitro group with hydrogen | 4.465 | 4.328
CCCC=CC(Cl)[N+](=O)[O-] + hydrogen chloride (Cl) -> CCCC=CC[N+](=O)[O-] + chlorine (ClCl): reverse of the chlorination of a saturated carbon | 1.082 | 1.063
CCCCC(Cl)C[N+](=O)[O-] -> CCCC=CC[N+](=O)[O-] + hydrogen chloride (Cl): reverse of the addition of hydrogen chloride to the C=C bond | 0.611 | 0.132
CCCCCC[N+](=O)[O-] -> CCCC=CC[N+](=O)[O-] + hydrogen ([H][H]): reverse of the hydrogenation of the C=C bond | 1.275 | 0.902
CCCC1CC=CCC1C[N+](=O)[O-] -> CCCC=CC[N+](=O)[O-] + 1,3-butadiene (C=CC=C): reverse of the Diels-Alder reaction with 1,3-butadiene | 1.715 | 1.036
ethane (CC) + CCC=CC[N+](=O)[O-] -> CCCC=CC[N+](=O)[O-] + methane (C): reverse of the exchange of groups with methane | -0.124 | -0.089
CCCC(Br)CC[N+](=O)[O-] -> CCCC=CC[N+](=O)[O-] + hydrogen bromide (Br): reverse of the addition of hydrogen bromide to the C=C bond | 0.811 | 0.318
CC(C)(Cl)C(CO)=NO -> C=C(C)C(CO)=NO + hydrogen chloride (Cl): reverse of the addition of hydrogen chloride to the C=C bond | 0.632 | 0.151
C=C(C)C(CO)NO -> C=C(C)C(CO)=NO + hydrogen ([H][H]): reverse of the hydrogenation of the C=N bond | 0.475 | 0.099
propene (C=CC) + CC(CO)=NO -> C=C(C)C(CO)=NO + methane (C): reverse of the exchange of groups with methane | -0.208 | -0.080
CC(CCl)C(CO)=NO -> C=C(C)C(CO)=NO + hydrogen chloride (Cl): reverse of the addition of hydrogen chloride to the C=C bond | 0.490 | 0.028
CC(CO)C(CO)=NO -> C=C(C)C(CO)=NO + water (O): reverse of the addition of water to the C=C bond | 0.294 | -0.216
CC1(C(CO)=NO)CC=CCC1 -> C=C(C)C(CO)=NO + 1,3-butadiene (C=CC=C): reverse of the Diels-Alder reaction with 1,3-butadiene | 1.559 | 0.890
CC(C)C(CO)=NO -> C=C(C)C(CO)=NO + hydrogen ([H][H]): reverse of the hydrogenation of the C=C bond | 1.175 | 0.805
CC(C)(O)C(CO)=NO -> C=C(C)C(CO)=NO + water (O): reverse of the addition of water to the C=C bond | 0.486 | -0.002
CCCCC(=O)S -> O=C(S)CC1CC1 + hydrogen ([H][H]): reverse of the opening of the three-membered ring with hydrogen | 1.599 | 1.256
ethylcyclopropane (CCC1CC1) + O=CS -> O=C(S)CC1CC1 + methane (C): reverse of the exchange of groups with methane | -0.423 | -0.349
O=C(S)CC1CC1Cl + hydrogen chloride (Cl) -> O=C(S)CC1CC1 + chlorine (ClCl): reverse of the chlorination of a saturated carbon | 1.219 | 1.183
CC(=O)S + methylcyclopropane (CC1CC1) -> O=C(S)CC1CC1 + methane (C): reverse of the exchange of groups with methane | -0.107 | -0.001
CC(C)CC(=O)S -> O=C(S)CC1CC1 + hydrogen ([H][H]): reverse of the opening of the three-membered ring with hydrogen | 1.670 | 1.317
O=C(S)C(Cl)C1CC1 + hydrogen chloride (Cl) -> O=C(S)CC1CC1 + chlorine (ClCl): reverse of the chlorination of a saturated carbon | 1.207 | 1.170
C#CC(Cl)(CC(C)=O)C(=O)NCS + hydrogen chloride (Cl) -> C#CC(CC(C)=O)C(=O)NCS + chlorine (ClCl): reverse of the chlorination of a saturated carbon | 1.056 | 1.032
C#CC(CC(C)O)C(=O)NCS -> C#CC(CC(C)=O)C(=O)NCS + hydrogen ([H][H]): reverse of the hydrogenation of the C=O bond | 0.583 | 0.161
C#CC(CC(C)=NO)C(=O)NCS + water (O) -> C#CC(CC(C)=O)C(=O)NCS + hydroxylamine (NO): reverse of the oxime formation | 0.408 | 0.311
C=CC(CC(C)=O)C(=O)NCS -> C#CC(CC(C)=O)C(=O)NCS + hydrogen ([H][H]): reverse of the hydrogenation of the C#C bond to C=C | 1.732 | 1.356
C#CC(CC(C)(O)OC)C(=O)NCS -> C#CC(CC(C)=O)C(=O)NCS + methanol (CO): reverse of the addition of methanol to the carbonyl group | 0.244 | -0.354
C#CC(CC(C)(O)C#N)C(=O)NCS -> C#CC(CC(C)=O)C(=O)NCS + hydrogen cyanide (C#N): reverse of the addition of hydrogen cyanide to the carbonyl group | 0.536 | -0.007
C#CC(CC(C)(O)O)C(=O)NCS -> C#CC(CC(C)=O)C(=O)NCS + water (O): reverse of the hydration of the carbonyl group | 0.321 | -0.230
C#CC(CC(C)=NC)C(=O)NCS + water (O) -> C#CC(CC(C)=O)C(=O)NCS + methylamine (CN): reverse of the imine formation with methylamine | -0.025 | -0.062
C#CC1(O)CC2CCC1C2 -> C#CC1=CC2CCC1C2 + water (O): reverse of the addition of water to the C=C bond | 0.474 | -0.027
C#CC1=CC2CC1CC2Cl + hydrogen chloride (Cl) -> C#CC1=CC2CCC1C2 + chlorine (ClCl): reverse of the chlorination of a saturated carbon | 1.348 | 1.326
acetylene (C#C) + CC1=CC2CCC1C2 -> C#CC1=CC2CCC1C2 + methane (C): reverse of the exchange of groups with methane | -0.383 | -0.381
C#CC1C2CCC(C2)C1Cl -> C#CC1=CC2CCC1C2 + hydrogen chloride (Cl): reverse of the addition of hydrogen chloride to the C=C bond | 0.692 | 0.221
C=CC1=CC2CCC1C2 -> C#CC1=CC2CCC1C2 + hydrogen ([H][H]): reverse of the hydrogenation of the C#C bond to C=C | 1.820 | 1.427
C#CC1(Br)C2CCC(C2)C1Br -> C#CC1=CC2CCC1C2 + bromine (BrBr): reverse of the addition of bromine to the C=C bond | 1.104 | 0.594
C#CC1(Br)CC2CCC1C2 -> C#CC1=CC2CCC1C2 + hydrogen bromide (Br): reverse of the addition of hydrogen bromide to the C=C bond | 0.685 | 0.204
C#CC1(Cl)CC2CCC1C2 -> C#CC1=CC2CCC1C2 + hydrogen chloride (Cl): reverse of the addition of hydrogen chloride to the C=C bond | 0.595 | 0.114
CC(O)CCC[N+](=O)[O-] -> CC(=O)CCC[N+](=O)[O-] + hydrogen ([H][H]): reverse of the hydrogenation of the C=O bond | 0.562 | 0.172
CN=C(C)CCC[N+](=O)[O-] + water (O) -> CC(=O)CCC[N+](=O)[O-] + methylamine (CN): reverse of the imine formation with methylamine | 0.016 | -0.027
CC(O)(O)CCC[N+](=O)[O-] -> CC(=O)CCC[N+](=O)[O-] + water (O): reverse of the hydration of the carbonyl group | 0.197 | -0.355
CC(=O)CCCN + 2 water (O) -> CC(=O)CCC[N+](=O)[O-] + 3 hydrogen ([H][H]): reverse of the reduction of the nitro group with hydrogen | 4.431 | 4.274
CC(CCC[N+](=O)[O-])=NO + water (O) -> CC(=O)CCC[N+](=O)[O-] + hydroxylamine (NO): reverse of the oxime formation | 0.394 | 0.346
O=C(CCl)CCC[N+](=O)[O-] + hydrogen chloride (Cl) -> CC(=O)CCC[N+](=O)[O-] + chlorine (ClCl): reverse of the chlorination of a saturated carbon | 1.075 | 1.038
2-butanone (CCC(C)=O) + CC[N+](=O)[O-] -> CC(=O)CCC[N+](=O)[O-] + methane (C): reverse of the exchange of groups with methane | -0.179 | -0.040
CC(=O)CC(Cl)C[N+](=O)[O-] + hydrogen chloride (Cl) -> CC(=O)CCC[N+](=O)[O-] + chlorine (ClCl): reverse of the chlorination of a saturated carbon | 1.186 | 1.150